Computed enthalpies of isomers (gas phase, 298.15 K):

C10H17FN2O2 (±0.03 eV)

| isomer | ΔH relative to the lowest isomer listed (eV) |
| --- | --- |
| CC(=O)NC(=O)[C@H]1CCCN[C@@](C)(F)C1 | 0.000 |
| O=C(O[C@]1(F)CCNN1)C1CCCCC1 | 1.375 |
| C[C@H]1CC[C@H]2[C@H](CN[C@@H]2[N+](=O)[O-])C[C@H]1F | 3.487 |
| C#C[C@H]1[C@H](OCC)CCNC[C@]1(F)NO | 4.931 |

C10H11NO2 (±0.01 eV)

| isomer | ΔH relative to the lowest isomer listed (eV) |
| --- | --- |
| CC(=O)/C=C/OCc1ccncc1 | 0.000 |
| CC(=O)/C=C\OCc1ccncc1 | 0.115 |

C10H8ClNO3 (±0.011 eV)

| isomer | ΔH relative to the lowest isomer listed (eV) |
| --- | --- |
| O=C(/C=C/c1ccc(Cl)cc1)C[N+](=O)[O-] | 0.000 |
| O=C(/C=C\c1ccc(Cl)cc1)C[N+](=O)[O-] | 0.197 |

C13H19NO (±0.011 eV)

| isomer | ΔH relative to the lowest isomer listed (eV) |
| --- | --- |
| C/N=C(\COc1ccccc1)C(C)(C)C | 0.000 |
| C/N=C(/COc1ccccc1)C(C)(C)C | 0.157 |

C4H5BrO3 (±0.016 eV)

| isomer | ΔH relative to the lowest isomer listed (eV) |
| --- | --- |
| O=C(O)CC(=O)CBr | 0.000 |
| O=C1O[C@H](O)C[C@H]1Br | 0.115 |
| COC(=O)CC(=O)Br | 0.240 |
| O=C(Br)C(=O)CCO | 0.851 |

C14H22F4N2O (±0.013 eV)

| isomer | ΔH relative to the lowest isomer listed (eV) |
| --- | --- |
| CC(=O)[C@]1(C(F)(F)F)[C@H]2C[C@H](N)CC[C@@H]2C[C@@]1(F)N(C)C | 0.000 |
| CC(=O)[C@]1(C(F)(F)F)[C@H]2C[C@H](N)CC[C@@H]2C[C@]1(F)N(C)C | 0.039 |
| CC(=O)[C@]1(C(F)(F)F)[C@H]2C[C@@H](N)CC[C@H]2C[C@@]1(F)N(C)C | 0.185 |
| CC(=O)[C@]1(C(F)(F)F)[C@H]2C[C@@H](N)CC[C@H]2C[C@]1(F)N(C)C | 0.255 |

C5H11NO2Si (±0.018 eV)

| isomer | ΔH relative to the lowest isomer listed (eV) |
| --- | --- |
| CC(=O)NCC(=O)C[SiH3] | 0.000 |
| CC(=O)CNC(=O)C[SiH3] | 0.015 |
| CN(CC=O)C(=O)C[SiH3] | 0.695 |
| C/N=C(\[SiH3])COC(C)=O | 1.103 |
| O=C(CCCO)/N=C/[SiH3] | 1.328 |
| CO/C(C[SiH3])=N/CC=O | 1.440 |

C17H23ClO3S (±0.014 eV)

| isomer | ΔH relative to the lowest isomer listed (eV) |
| --- | --- |
| O=S(=O)(c1cccc(CCO)c1)[C@H]1C[C@H]2CCCC[C@]2(Cl)C1 | 0.000 |
| O=S(=O)(c1cccc(CCO)c1)[C@H]1C[C@@H]2CCCC[C@@]2(Cl)C1 | 0.028 |
| O=S(=O)(c1cccc(CCO)c1)[C@H]1C[C@H]2CCCC[C@@]2(Cl)C1 | 0.032 |
| O=S(=O)(c1cccc(CCO)c1)[C@H]1C[C@@H]2CCCC[C@]2(Cl)C1 | 0.084 |